## Calculated geometry (gas phase, Å, at the energy minimum)

18
C5H9NO2Si
C -0.481 -1.067 0.722
H -2.689 0.457 -0.709
H 0.579 -2.393 2.126
H 0.647 2.069 -0.005
N -1.695 0.609 -0.654
H 2.661 -0.259 -0.084
C -0.731 0.375 0.421
H -0.278 -1.702 -0.134
O -0.998 1.946 -2.468
C -0.852 1.359 -1.431
H 1.327 -0.937 -1.965
H -0.981 0.898 1.345
C 0.317 1.133 -0.454
H 2.546 1.144 -2.038
O -1.365 -1.651 1.682
Si 1.791 0.220 -1.177
C 0.010 -1.478 2.035
H 0.194 -0.723 2.789

Structure: O=C1N[C@@H]([C@H]2CO2)[C@H]1[SiH3]

28
C12H10F3NO2
H -0.647 -1.710 1.978
C 1.578 -0.231 0.421
H 1.939 -0.462 1.416
F 1.562 -1.170 -4.223
C 2.340 -1.202 -3.138
H 2.948 -1.570 -0.543
H -2.724 -0.262 0.170
O -2.739 -1.366 1.990
N -2.086 1.424 2.079
F 3.490 -0.593 -3.463
C 0.666 0.369 -2.131
C -1.063 0.417 2.327
C 0.538 0.688 0.261
H -2.183 -2.015 0.038
C -2.286 -1.128 0.648
H -3.055 1.464 2.346
C 0.093 0.988 -1.024
F 2.639 -2.485 -2.899
C 2.150 -0.854 -0.676
C -1.319 2.217 1.274
H 0.659 1.790 2.098
H -0.693 1.717 -1.163
H -0.782 0.342 3.378
H 0.316 0.603 -3.125
C -0.091 1.304 1.475
C -1.390 -0.943 1.783
C 1.687 -0.554 -1.954
O -1.547 3.223 0.658

Structure: O=C1N[C@@H]([C@@H]2CO2)[C@H]1c1ccc(C(F)(F)F)cc1